**Conformers, calculated (isolated molecules, atoms numbered as in the SMILES, hydrogens last, ±0.4 kJ/mol)**

**N[C@@H](CC1CC1)c1ccc(C(F)(F)F)cc1**

conformer: shape | ΔE (kJ/mol)
1: H17-N1-C2-C3 175°; N1-C2-C3-C4 -63°; C2-C3-C4-C5 160°; N1-C2-C7-C8 143°; C9-C10-C11-F12 83° | 0.0
2: H17-N1-C2-C3 177°; N1-C2-C3-C4 -176°; C2-C3-C4-C5 -87°; N1-C2-C7-C8 139°; C9-C10-C11-F12 29° | 0.5
3: H17-N1-C2-C3 58°; N1-C2-C3-C4 -179°; C2-C3-C4-C5 81°; N1-C2-C7-C8 -44°; C9-C10-C11-F12 27° | 0.6
4: H17-N1-C2-C3 63°; N1-C2-C3-C4 -60°; C2-C3-C4-C5 -147°; N1-C2-C7-C8 144°; C9-C10-C11-F12 143° | 1.4
5: H17-N1-C2-C3 -176°; N1-C2-C3-C4 65°; C2-C3-C4-C5 -158°; N1-C2-C7-C8 -26°; C9-C10-C11-F12 -158° | 4.8

**C[Si](C)(C)C1(Cl)CCOCC1**

1: C1-Si2-C5-Cl6 61°; Si2 on C5 equatorial; Cl6 on C5 axial | 0.0
2: C1-Si2-C5-Cl6 176° | 27.9
3: C1-Si2-C5-Cl6 -65° | 29.6